# Computed conformers (gas phase, atoms numbered as in the SMILES, hydrogens last, from a machine-learned potential, ±0.1 kcal/mol)

## C=CC/C=C/C=C\C=C\[C@@H]1CO1

conformer,shape,relative energy (kcal/mol)
1,C1-C2-C3-C4 115°; C2-C3-C4-C5 116°; C4-C5-C6-C7 180°; C6-C7-C8-C9 -179°; C8-C9-C10-C11 -152°,0.00
2,C1-C2-C3-C4 -117°; C2-C3-C4-C5 13°; C4-C5-C6-C7 -179°; C6-C7-C8-C9 180°; C8-C9-C10-C11 -152°,0.07
3,C1-C2-C3-C4 117°; C2-C3-C4-C5 116°; C4-C5-C6-C7 179°; C6-C7-C8-C9 -178°; C8-C9-C10-C11 70°,0.46
4,C1-C2-C3-C4 -11°; C2-C3-C4-C5 115°; C4-C5-C6-C7 179°; C6-C7-C8-C9 -179°; C8-C9-C10-C11 69°,0.62
5,C1-C2-C3-C4 -119°; C2-C3-C4-C5 119°; C4-C5-C6-C7 179°; C6-C7-C8-C9 -179°; C8-C9-C10-C11 -84°,3.72

## C[C@@H]1C[C@@H]2CCCC[C@H]21

conformer,shape,relative energy (kcal/mol)
1,C3 on C4 equatorial; C2 on C9 equatorial,0.00
2,differs in other angles,4.25

## C[C@@H]1C[C@H]2CCCC[C@@H]21

conformer,shape,relative energy (kcal/mol)
1,C3 on C4 equatorial; C2 on C9 equatorial,0.00
2,differs in other angles,4.04

## C[C@@H]1C[C@H]2CCCC[C@H]21

conformer,shape,relative energy (kcal/mol)
1,differs in other angles,0.00
2,differs in other angles,2.77
3,differs in other angles,3.29

## COC(=O)C/C=C\c1cccc([N+](=O)[O-])c1

conformer,shape,relative energy (kcal/mol)
1,C1-O2-C3-O4 1°; O2-C3-C5-C6 80°; C3-C5-C6-C7 105°; C6-C7-C8-C9 -41°; C11-C12-N13-O14 1°,0.00
2,C1-O2-C3-O4 -1°; O2-C3-C5-C6 164°; C3-C5-C6-C7 -147°; C6-C7-C8-C9 144°; C11-C12-N13-O14 0°,0.75
3,C1-O2-C3-O4 2°; O2-C3-C5-C6 168°; C3-C5-C6-C7 -95°; C6-C7-C8-C9 -138°; C11-C12-N13-O14 176°,0.76
4,C1-O2-C3-O4 -1°; O2-C3-C5-C6 -129°; C3-C5-C6-C7 104°; C6-C7-C8-C9 141°; C11-C12-N13-O14 -5°,0.81

## CS(=O)(=O)c1onnc1CCO

conformer,shape,relative energy (kcal/mol)
1,C1-S2-C5-O6 -71°; N8-C9-C10-C11 95°; C9-C10-C11-O12 58°; C10-C11-O12-H20 50°; hydrogen bond O12-H···O3 2.13 Å,0.00
2,C1-S2-C5-O6 63°; N8-C9-C10-C11 93°; C9-C10-C11-O12 56°; C10-C11-O12-H20 50°; hydrogen bond O12-H···O4 2.17 Å,1.83
3,C1-S2-C5-O6 86°; N8-C9-C10-C11 -72°; C9-C10-C11-O12 -62°; C10-C11-O12-H20 175°,1.95
4,C1-S2-C5-O6 67°; N8-C9-C10-C11 -103°; C9-C10-C11-O12 50°; C10-C11-O12-H20 64°,3.54